Bond strengths of CSc1ncc(C(=O)O)cn1, calculated (gas phase, 298.15 K, machine-learned potential, ±0.02 eV)

bond,radicals formed,bond dissociation enthalpy (eV)
O-H,CSc1ncc(C([O])=O)cn1 + [H],4.812
C-O,CSc1ncc([C]=O)cn1 + [OH],4.768
C-C,CSc1nc[c]cn1 + O=[C]O,4.704
C-H,CSc1n[c]c(C(=O)O)cn1 + [H],4.669
C-H,[CH2]Sc1ncc(C(=O)O)cn1 + [H],4.130
C-S,C[S] + O=C(O)c1cn[c]nc1,3.816
C-S,[CH3] + O=C(O)c1cnc([S])nc1,3.370